# Computed conformers (isolated molecules, atoms numbered as in the SMILES, hydrogens last, ±0.1 kcal/mol)

## O=[N+]([O-])Oc1cccc(CS)c1

conformer,shape,energy above the lowest (kcal/mol)
1,O1-N2-O4-C5 0°; N2-O4-C5-C6 -95°; C8-C9-C10-S11 73°; C9-C10-S11-H18 56°,0.00
2,O1-N2-O4-C5 0°; N2-O4-C5-C6 -93°; C8-C9-C10-S11 -73°; C9-C10-S11-H18 -55°,0.04
3,O1-N2-O4-C5 -179°; N2-O4-C5-C6 96°; C8-C9-C10-S11 92°; C9-C10-S11-H18 -180°,0.65
4,O1-N2-O4-C5 -180°; N2-O4-C5-C6 86°; C8-C9-C10-S11 -92°; C9-C10-S11-H18 -180°,0.76

## OB(O)Cc1cccc(-c2ccc(F)cc2)c1

conformer,shape,energy above the lowest (kcal/mol)
1,H18-O1-B2-O3 -179°; O1-B2-O3-H19 0°; O1-B2-C4-C5 -6°; B2-C4-C5-C6 -97°; C8-C9-C10-C11 -38°,0.00
2,H18-O1-B2-O3 -180°; O1-B2-O3-H19 -180°; O1-B2-C4-C5 -175°; B2-C4-C5-C6 -82°; C8-C9-C10-C11 -38°,2.23
3,H18-O1-B2-O3 -180°; O1-B2-O3-H19 -180°; O1-B2-C4-C5 -9°; B2-C4-C5-C6 -96°; C8-C9-C10-C11 -140°,2.29
4,H18-O1-B2-O3 -1°; O1-B2-O3-H19 2°; O1-B2-C4-C5 -84°; B2-C4-C5-C6 -96°; C8-C9-C10-C11 -39°,4.44
5,H18-O1-B2-O3 -2°; O1-B2-O3-H19 2°; O1-B2-C4-C5 -88°; B2-C4-C5-C6 -84°; C8-C9-C10-C11 -141°,4.54